# Geometry and vibrations, computed (isolated molecules, Å, at the energy minimum)

## O=C(Oc1cccnc1O)[C@@H]1SCN[C@H]2CCNCC[C@@H]21, C14H19N3O3S

40
O=C(Oc1cccnc1O)[C@@H]1SCN[C@H]2CCNCC[C@@H]21
H -3.322 -0.202 -0.598
C 3.500 1.422 -1.607
H -3.999 1.025 0.458
H 0.828 -2.024 -0.375
C 3.858 2.958 -3.254
N 0.266 -2.426 0.363
H -1.511 1.185 -0.126
C -3.506 -2.194 0.878
H 2.608 4.697 -3.311
N 4.190 1.799 -2.664
C 1.010 0.648 -0.056
H 0.443 1.141 1.911
O 1.783 1.764 0.065
H -1.983 1.454 1.547
H 0.371 -2.833 2.387
H 4.448 3.231 -4.118
H -1.859 -2.742 2.129
H 4.570 -0.092 -1.498
S 1.704 -0.829 2.110
N -3.776 -0.842 1.360
O 3.831 0.273 -0.997
H -1.939 -3.610 0.598
C 2.107 3.361 -1.688
C 2.835 3.772 -2.806
C -0.924 -0.376 1.248
O 0.807 0.107 -1.108
C 1.006 -2.464 1.585
H -1.282 -1.476 -0.582
H -4.144 -2.883 1.432
C -1.007 -1.700 0.450
H -4.771 -0.741 1.492
C -2.060 -2.629 1.060
C -3.309 0.181 0.431
H 1.868 -3.119 1.491
C 2.440 2.173 -1.084
C 0.476 0.242 1.297
H -1.172 -0.608 2.287
H -3.770 -2.288 -0.186
C -1.910 0.694 0.766
H 1.293 3.949 -1.288

Frequencies (harmonic, cm-1): 12, 33, 48, 70, 84, 97, 122, 139, 169, 191, 203, 231, 243, 295, 302, 330, 335, 364, 391, 410, 436, 447, 484, 508, 522, 532, 547, 576, 579, 599, 634, 660, 700, 751, 766, 779, 783, 802, 812, 823, 832, 868, 876, 900, 914, 941, 955, 966, 971, 985, 1032, 1042, 1056, 1074, 1094, 1104, 1110, 1125, 1151, 1170, 1180, 1186, 1197, 1222, 1231, 1240, 1242, 1260, 1276, 1296, 1307, 1314, 1326, 1332, 1337, 1361, 1366, 1376, 1383, 1395, 1407, 1421, 1433, 1484, 1486, 1489, 1492, 1498, 1504, 1510, 1513, 1519, 1646, 1659, 1803, 2940, 2967, 3022, 3030, 3043, 3062, 3068, 3075, 3078, 3081, 3085, 3090, 3132, 3191, 3204, 3223, 3542, 3557, 3786
Zero-point energy: 208.5 kcal/mol
Entropy at 298.15 K (vibrations below 60 cm^-1 counted as 60): 579.2 J/(mol K)
Rotational constants (GHz): 0.581, 0.168, 0.147

## O=C(Oc1cccnn1)[C@@]12CCOC[C@@H]1COCO2, C12H14N2O5

33
O=C(Oc1cccnn1)[C@@]12CCOC[C@@H]1COCO2
H 0.104 -2.173 0.088
H -2.217 1.796 2.560
H 1.328 -0.513 -3.441
H -1.614 1.334 -1.409
N -0.865 -1.268 2.871
C 0.052 0.339 0.536
O 1.119 1.538 -3.346
H 2.801 0.440 -3.185
C -1.553 -0.518 4.927
C 1.628 0.140 -1.408
H 2.276 -1.292 0.079
C 1.751 0.348 -2.914
C -2.024 0.692 4.415
H -2.470 1.431 5.063
H -0.501 -2.956 -1.411
H -0.705 2.376 -3.526
C -0.544 1.412 -1.606
C 0.154 0.204 -0.985
H -1.623 -0.749 5.981
N -0.992 -1.466 4.185
C -1.893 0.897 3.062
O 1.384 -2.265 -1.512
H 3.191 -1.362 -1.439
C -1.299 -0.140 2.352
C -0.271 1.476 -3.097
C 0.089 -2.140 -1.010
O 0.900 0.781 1.256
H 2.170 0.930 -0.887
O -0.536 -0.948 -1.438
C 2.201 -1.214 -1.010
O -1.176 -0.051 0.980
H -0.703 0.602 -3.596
H -0.162 2.320 -1.134

Frequencies (harmonic, cm-1): 17, 33, 39, 73, 127, 146, 161, 178, 203, 255, 260, 316, 344, 381, 389, 416, 420, 462, 488, 507, 516, 539, 591, 625, 635, 679, 740, 751, 765, 789, 823, 855, 887, 911, 932, 944, 953, 965, 1009, 1012, 1025, 1032, 1040, 1060, 1067, 1082, 1109, 1111, 1157, 1159, 1181, 1185, 1196, 1208, 1223, 1251, 1256, 1281, 1291, 1298, 1324, 1336, 1344, 1374, 1387, 1394, 1401, 1424, 1429, 1445, 1466, 1471, 1503, 1510, 1515, 1533, 1608, 1623, 1810, 2982, 3019, 3021, 3025, 3048, 3085, 3106, 3106, 3110, 3116, 3159, 3199, 3213, 3226
Zero-point energy: 165.3 kcal/mol
Entropy at 298.15 K (vibrations below 60 cm^-1 counted as 60): 519.8 J/(mol K)
Rotational constants (GHz): 0.897, 0.233, 0.208